Computed conformers (gas phase, atoms numbered as in the SMILES, hydrogens last, machine-learned potential, ±0.4 kJ/mol)

CCCOC(=O)OCOC(F)(F)F:

conformer	shape	ΔE (kJ/mol)
1	C1-C2-C3-O4 -64°; C2-C3-O4-C5 177°; C3-O4-C5-O6 0°; O4-C5-O7-C8 175°; C5-O7-C8-O9 -81°	0.0
2	C1-C2-C3-O4 177°; C2-C3-O4-C5 83°; C3-O4-C5-O6 1°; O4-C5-O7-C8 -176°; C5-O7-C8-O9 82°	0.6
3	C1-C2-C3-O4 63°; C2-C3-O4-C5 -175°; C3-O4-C5-O6 -1°; O4-C5-O7-C8 -175°; C5-O7-C8-O9 81°	5.8
4	C1-C2-C3-O4 -64°; C2-C3-O4-C5 180°; C3-O4-C5-O6 0°; O4-C5-O7-C8 -179°; C5-O7-C8-O9 180°	6.9
5	C1-C2-C3-O4 -59°; C2-C3-O4-C5 -82°; C3-O4-C5-O6 -3°; O4-C5-O7-C8 -180°; C5-O7-C8-O9 178°	7.4

CCCOC(=O)OCOc1ccccc1:

conformer	shape	ΔE (kJ/mol)
1	C1-C2-C3-O4 64°; C2-C3-O4-C5 -104°; C3-O4-C5-O6 -2°; O4-C5-O7-C8 174°; C5-O7-C8-O9 -81°	0.0
2	C1-C2-C3-O4 63°; C2-C3-O4-C5 -179°; C3-O4-C5-O6 0°; O4-C5-O7-C8 180°; C5-O7-C8-O9 -176°	3.5
3	C1-C2-C3-O4 -178°; C2-C3-O4-C5 -84°; C3-O4-C5-O6 -2°; O4-C5-O7-C8 179°; C5-O7-C8-O9 -177°	4.0
4	C1-C2-C3-O4 -60°; C2-C3-O4-C5 -84°; C3-O4-C5-O6 -2°; O4-C5-O7-C8 179°; C5-O7-C8-O9 -178°	4.0
5	C1-C2-C3-O4 179°; C2-C3-O4-C5 180°; C3-O4-C5-O6 0°; O4-C5-O7-C8 180°; C5-O7-C8-O9 -177°	4.4

CCCOC(=O)OCc1ccc(F)cc1:

conformer	shape	ΔE (kJ/mol)
1	C1-C2-C3-O4 59°; C2-C3-O4-C5 81°; C3-O4-C5-O6 3°; O4-C5-O7-C8 176°; C5-O7-C8-C9 -82°	0.0
2	C1-C2-C3-O4 -64°; C2-C3-O4-C5 176°; C3-O4-C5-O6 0°; O4-C5-O7-C8 176°; C5-O7-C8-C9 -82°	0.0
3	C1-C2-C3-O4 63°; C2-C3-O4-C5 179°; C3-O4-C5-O6 0°; O4-C5-O7-C8 176°; C5-O7-C8-C9 -83°	0.1
4	C1-C2-C3-O4 -176°; C2-C3-O4-C5 -82°; C3-O4-C5-O6 -3°; O4-C5-O7-C8 -176°; C5-O7-C8-C9 80°	0.2
5	C1-C2-C3-O4 177°; C2-C3-O4-C5 83°; C3-O4-C5-O6 2°; O4-C5-O7-C8 -176°; C5-O7-C8-C9 83°	0.6

CCCOC(=O)OCc1ccccc1:

conformer	shape	ΔE (kJ/mol)
1	C1-C2-C3-O4 59°; C2-C3-O4-C5 81°; C3-O4-C5-O6 3°; O4-C5-O7-C8 176°; C5-O7-C8-C9 -83°	0.0
2	C1-C2-C3-O4 -65°; C2-C3-O4-C5 177°; C3-O4-C5-O6 -1°; O4-C5-O7-C8 176°; C5-O7-C8-C9 -84°	0.1
3	C1-C2-C3-O4 63°; C2-C3-O4-C5 179°; C3-O4-C5-O6 0°; O4-C5-O7-C8 176°; C5-O7-C8-C9 -83°	0.2
4	C1-C2-C3-O4 -60°; C2-C3-O4-C5 -83°; C3-O4-C5-O6 -2°; O4-C5-O7-C8 175°; C5-O7-C8-C9 -85°	0.8
5	C1-C2-C3-O4 179°; C2-C3-O4-C5 179°; C3-O4-C5-O6 0°; O4-C5-O7-C8 176°; C5-O7-C8-C9 -84°	0.9

CCOC(=O)OC:

conformer	shape	ΔE (kJ/mol)
1	C1-C2-O3-C4 179°; C2-O3-C4-O5 0°; O3-C4-O6-C7 -180°	0.0
2	C1-C2-O3-C4 -82°; C2-O3-C4-O5 -2°; O3-C4-O6-C7 180°	0.1
3	C1-C2-O3-C4 180°; C2-O3-C4-O5 180°; O3-C4-O6-C7 -180°	12.9
4	C1-C2-O3-C4 -82°; C2-O3-C4-O5 -1°; O3-C4-O6-C7 0°	13.1
5	C1-C2-O3-C4 -81°; C2-O3-C4-O5 177°; O3-C4-O6-C7 -179°	14.7

CCOC(=O)OCB(O)O:

conformer	shape	ΔE (kJ/mol)
1	C1-C2-O3-C4 -178°; C2-O3-C4-O5 -2°; O3-C4-O6-C7 174°; C4-O6-C7-B8 73°; O6-C7-B8-O9 129°; hydrogen bond O10-H···O5 1.87 Å	0.0
2	C1-C2-O3-C4 177°; C2-O3-C4-O5 0°; O3-C4-O6-C7 179°; C4-O6-C7-B8 180°; O6-C7-B8-O9 -180°	0.3
3	C1-C2-O3-C4 -82°; C2-O3-C4-O5 -2°; O3-C4-O6-C7 179°; C4-O6-C7-B8 76°; O6-C7-B8-O9 -167°	5.7